## Deprotonation enthalpies of NC=CC=CC=CCl (calculated, gas phase, 298.15 K, ±0.5 kcal/mol)

ion formed	atom	deprotonation enthalpy (kcal/mol)
[NH-]C=CC=CC=CCl	N	349.2